Calculated electron affinities of radicals (gas phase, 298.15 K, machine-learned potential, ±0.5 kcal/mol)

| radical | anion | electron affinity (kcal/mol) |
| --- | --- | --- |
| O=C1[CH]C(c2ccc(C(F)(F)F)cc2)CC=C1 | O=C1C=CCC(c2ccc(C(F)(F)F)cc2)[CH-]1 | 48.5 |
| O=CN1CCC(CO)[CH]C1=O | O=CN1CCC(CO)[CH-]C1=O | 53.8 |
| [O]CC1CCN(C=O)C(=O)C1 | O=CN1CCC(C[O-])CC1=O | 60.1 |
| O=C(O)CC(=O)C=CC[S] | O=C(O)CC(=O)C=CC[S-] | 70.8 |
| O=C(O)[CH]C(=O)C=CCS | O=C(O)[CH-]C(=O)C=CCS | 80.9 |
| [O]C(=O)CC(=O)C=CCS | O=C([O-])CC(=O)C=CCS | 90.5 |